**Calculated deprotonation enthalpies of CC(C)C1CN1S(C)(=O)=O (isolated molecules, 298.15 K, machine-learned potential, ±2 kJ/mol)**

ion formed                 atom  deprotonation enthalpy (kJ/mol)
[CH2-]S(=O)(=O)N1CC1C(C)C  C     1527.1